Geometry, calculated (gas phase, Å, at the energy minimum)

15
C4H8ClNO
H -1.0379 -2.8254 0.1160
H 0.5628 2.2991 -0.8392
H -1.4712 -0.3873 0.7334
H 1.9202 1.1492 0.8021
C -0.2501 1.6071 -0.6303
C 1.1114 0.4449 0.9828
H 1.5437 -0.5235 1.2281
Cl 1.0256 -2.5716 -1.0039
C -0.5111 -2.0231 -0.3805
C -0.7201 -0.6217 -0.0262
H -0.8333 1.4710 -1.5378
H -0.8934 2.0486 0.1450
N 0.3091 0.3271 -0.2244
O -1.2836 -1.1979 -1.2087
H 0.5280 0.8036 1.8435

Structure: CN(C)[C@H]1O[C@H]1Cl